# Computed bond strengths (isolated molecules, 298.15 K, machine-learned potential, ±2 kJ/mol)

## CN(C)c1ncc(C(N)=O)cn1

{"bond": "C-N", "radicals_formed": "[CH3] + C[N]c1ncc(C(N)=O)cn1", "bond_dissociation_enthalpy_kj_per_mol": 354}
{"bond": "C-H", "radicals_formed": "[CH2]N(C)c1ncc(C(N)=O)cn1 + [H]", "bond_dissociation_enthalpy_kj_per_mol": 382}
{"bond": "C-N", "radicals_formed": "CN(C)c1ncc([C]=O)cn1 + [NH2]", "bond_dissociation_enthalpy_kj_per_mol": 406}
{"bond": "C-C", "radicals_formed": "CN(C)c1nc[c]cn1 + N[C]=O", "bond_dissociation_enthalpy_kj_per_mol": 436}
{"bond": "C-N", "radicals_formed": "C[N]C + NC(=O)c1cn[c]nc1", "bond_dissociation_enthalpy_kj_per_mol": 441}
{"bond": "C-H", "radicals_formed": "CN(C)c1n[c]c(C(N)=O)cn1 + [H]", "bond_dissociation_enthalpy_kj_per_mol": 452}
{"bond": "N-H", "radicals_formed": "CN(C)c1ncc(C([NH])=O)cn1 + [H]", "bond_dissociation_enthalpy_kj_per_mol": 459}

## CN(C)c1ncc(C=O)cn1

{"bond": "C-N", "radicals_formed": "[CH3] + C[N]c1ncc(C=O)cn1", "bond_dissociation_enthalpy_kj_per_mol": 360}
{"bond": "C-H", "radicals_formed": "CN(C)c1ncc([C]=O)cn1 + [H]", "bond_dissociation_enthalpy_kj_per_mol": 378}
{"bond": "C-H", "radicals_formed": "[CH2]N(C)c1ncc(C=O)cn1 + [H]", "bond_dissociation_enthalpy_kj_per_mol": 382}
{"bond": "C-C", "radicals_formed": "CN(C)c1nc[c]cn1 + [CH]=O", "bond_dissociation_enthalpy_kj_per_mol": 431}
{"bond": "C-H", "radicals_formed": "CN(C)c1n[c]c(C=O)cn1 + [H]", "bond_dissociation_enthalpy_kj_per_mol": 442}
{"bond": "C-N", "radicals_formed": "C[N]C + O=Cc1cn[c]nc1", "bond_dissociation_enthalpy_kj_per_mol": 446}

## CN(C)c1ncc(CO)cn1

{"bond": "C-O", "radicals_formed": "[CH2]c1cnc(N(C)C)nc1 + [OH]", "bond_dissociation_enthalpy_kj_per_mol": 339}
{"bond": "C-N", "radicals_formed": "[CH3] + C[N]c1ncc(CO)cn1", "bond_dissociation_enthalpy_kj_per_mol": 348}
{"bond": "C-H", "radicals_formed": "CN(C)c1ncc([CH]O)cn1 + [H]", "bond_dissociation_enthalpy_kj_per_mol": 354}
{"bond": "C-H", "radicals_formed": "[CH2]N(C)c1ncc(CO)cn1 + [H]", "bond_dissociation_enthalpy_kj_per_mol": 382}
{"bond": "C-C", "radicals_formed": "CN(C)c1nc[c]cn1 + [CH2]O", "bond_dissociation_enthalpy_kj_per_mol": 427}
{"bond": "C-N", "radicals_formed": "C[N]C + OCc1cn[c]nc1", "bond_dissociation_enthalpy_kj_per_mol": 433}
{"bond": "C-H", "radicals_formed": "CN(C)c1n[c]c(CO)cn1 + [H]", "bond_dissociation_enthalpy_kj_per_mol": 441}
{"bond": "O-H", "radicals_formed": "CN(C)c1ncc(C[O])cn1 + [H]", "bond_dissociation_enthalpy_kj_per_mol": 445}

## CN(C)c1ncc(Cc2ccccc2)cn1

{"bond": "C-N", "radicals_formed": "[CH3] + C[N]c1ncc(Cc2ccccc2)cn1", "bond_dissociation_enthalpy_kj_per_mol": 342}
{"bond": "C-H", "radicals_formed": "CN(C)c1ncc([CH]c2ccccc2)cn1 + [H]", "bond_dissociation_enthalpy_kj_per_mol": 344}
{"bond": "C-C", "radicals_formed": "[CH2]c1cnc(N(C)C)nc1 + [c]1ccccc1", "bond_dissociation_enthalpy_kj_per_mol": 377}
{"bond": "C-H", "radicals_formed": "[CH2]N(C)c1ncc(Cc2ccccc2)cn1 + [H]", "bond_dissociation_enthalpy_kj_per_mol": 381}
{"bond": "C-C", "radicals_formed": "CN(C)c1nc[c]cn1 + [CH2]c1ccccc1", "bond_dissociation_enthalpy_kj_per_mol": 390}
{"bond": "C-N", "radicals_formed": "C[N]C + [c]1ncc(Cc2ccccc2)cn1", "bond_dissociation_enthalpy_kj_per_mol": 429}
{"bond": "C-H", "radicals_formed": "CN(C)c1n[c]c(Cc2ccccc2)cn1 + [H]", "bond_dissociation_enthalpy_kj_per_mol": 442}
{"bond": "C-H", "radicals_formed": "CN(C)c1ncc(Cc2c[c]ccc2)cn1 + [H]", "bond_dissociation_enthalpy_kj_per_mol": 471}
{"bond": "C-H", "radicals_formed": "CN(C)c1ncc(Cc2[c]cccc2)cn1 + [H]", "bond_dissociation_enthalpy_kj_per_mol": 471}
{"bond": "C-H", "radicals_formed": "CN(C)c1ncc(Cc2cc[c]cc2)cn1 + [H]", "bond_dissociation_enthalpy_kj_per_mol": 472}

## CN(C)c1ncc(Cl)cn1

{"bond": "C-N", "radicals_formed": "[CH3] + C[N]c1ncc(Cl)cn1", "bond_dissociation_enthalpy_kj_per_mol": 345}
{"bond": "C-H", "radicals_formed": "[CH2]N(C)c1ncc(Cl)cn1 + [H]", "bond_dissociation_enthalpy_kj_per_mol": 382}
{"bond": "C-Cl", "radicals_formed": "CN(C)c1nc[c]cn1 + [Cl]", "bond_dissociation_enthalpy_kj_per_mol": 410}
{"bond": "C-N", "radicals_formed": "C[N]C + Clc1cn[c]nc1", "bond_dissociation_enthalpy_kj_per_mol": 435}
{"bond": "C-H", "radicals_formed": "CN(C)c1n[c]c(Cl)cn1 + [H]", "bond_dissociation_enthalpy_kj_per_mol": 447}

## CN(C)c1ncc(F)cn1

{"bond": "C-N", "radicals_formed": "[CH3] + C[N]c1ncc(F)cn1", "bond_dissociation_enthalpy_kj_per_mol": 342}
{"bond": "C-H", "radicals_formed": "[CH2]N(C)c1ncc(F)cn1 + [H]", "bond_dissociation_enthalpy_kj_per_mol": 381}
{"bond": "C-N", "radicals_formed": "C[N]C + Fc1cn[c]nc1", "bond_dissociation_enthalpy_kj_per_mol": 430}
{"bond": "C-H", "radicals_formed": "CN(C)c1n[c]c(F)cn1 + [H]", "bond_dissociation_enthalpy_kj_per_mol": 446}
{"bond": "C-F", "radicals_formed": "CN(C)c1nc[c]cn1 + [F]", "bond_dissociation_enthalpy_kj_per_mol": 523}

## CN(C)c1ncc([N+](=O)[O-])cn1

{"bond": "C-N", "radicals_formed": "CN(C)c1nc[c]cn1 + O=[N+][O-]", "bond_dissociation_enthalpy_kj_per_mol": 317}
{"bond": "C-N", "radicals_formed": "[CH3] + C[N]c1ncc([N+](=O)[O-])cn1", "bond_dissociation_enthalpy_kj_per_mol": 364}
{"bond": "C-H", "radicals_formed": "[CH2]N(C)c1ncc([N+](=O)[O-])cn1 + [H]", "bond_dissociation_enthalpy_kj_per_mol": 382}
{"bond": "C-H", "radicals_formed": "CN(C)c1n[c]c([N+](=O)[O-])cn1 + [H]", "bond_dissociation_enthalpy_kj_per_mol": 451}
{"bond": "C-N", "radicals_formed": "C[N]C + O=[N+]([O-])c1cn[c]nc1", "bond_dissociation_enthalpy_kj_per_mol": 452}

## COC(=O)c1cnc(Br)nc1

{"bond": "C-Br", "radicals_formed": "COC(=O)c1cn[c]nc1 + [Br]", "bond_dissociation_enthalpy_kj_per_mol": 326}
{"bond": "C-O", "radicals_formed": "[CH3] + [O]C(=O)c1cnc(Br)nc1", "bond_dissociation_enthalpy_kj_per_mol": 378}
{"bond": "C-H", "radicals_formed": "[CH2]OC(=O)c1cnc(Br)nc1 + [H]", "bond_dissociation_enthalpy_kj_per_mol": 417}
{"bond": "C-O", "radicals_formed": "C[O] + O=[C]c1cnc(Br)nc1", "bond_dissociation_enthalpy_kj_per_mol": 427}
{"bond": "C-H", "radicals_formed": "COC(=O)c1[c]nc(Br)nc1 + [H]", "bond_dissociation_enthalpy_kj_per_mol": 454}
{"bond": "C-C", "radicals_formed": "CO[C]=O + Brc1nc[c]cn1", "bond_dissociation_enthalpy_kj_per_mol": 455}